Conformers (computed, gas phase, atoms numbered as in the SMILES, hydrogens last, ±0.4 kJ/mol)

CC(=O)O/N=C\CF:

conformer: shape | relative energy (kJ/mol)
1: C1-C2-O4-N5 0°; C2-O4-N5-C6 179°; N5-C6-C7-F8 -179° | 0.0
2: C1-C2-O4-N5 179°; C2-O4-N5-C6 177°; N5-C6-C7-F8 -179° | 3.2
3: C1-C2-O4-N5 -178°; C2-O4-N5-C6 180°; N5-C6-C7-F8 -77° | 14.9

14
CC(=O)O/N=C\CF conformer 1, 0.0 kJ/mol
C 0.560 -1.828 1.557
C 0.912 -0.376 1.466
O 1.602 0.226 2.233
O 0.395 0.342 0.409
N -0.407 -0.425 -0.467
C -0.842 0.338 -1.389
C -0.556 1.798 -1.515
F -1.216 2.282 -2.626
H 1.057 -2.230 2.433
H 0.876 -2.354 0.660
H -0.517 -1.951 1.637
H -1.472 -0.136 -2.131
H -0.903 2.338 -0.635
H 0.512 1.976 -1.633

14
CC(=O)O/N=C\CF conformer 2, 3.2 kJ/mol
C -1.295 -1.459 1.622
C -0.419 -0.242 1.659
O -0.087 0.372 2.623
O -0.046 0.067 0.368
N 0.771 1.224 0.305
C 1.112 1.402 -0.908
C 0.726 0.539 -2.066
F 1.305 1.047 -3.212
H -0.786 -2.270 1.106
H -2.209 -1.236 1.075
H -1.533 -1.751 2.638
H 1.740 2.264 -1.093
H 1.075 -0.482 -1.921
H -0.355 0.526 -2.197

14
CC(=O)O/N=C\CF conformer 3, 14.9 kJ/mol
C -0.247 1.380 2.108
C 0.762 1.153 1.023
O 1.842 1.646 0.934
O 0.234 0.254 0.119
N 1.133 -0.050 -0.917
C 0.605 -0.889 -1.720
C -0.770 -1.479 -1.609
F -0.778 -2.464 -0.634
H -1.184 1.728 1.679
H -0.445 0.443 2.623
H 0.144 2.114 2.803
H 1.256 -1.176 -2.535
H -1.493 -0.718 -1.326
H -1.061 -1.941 -2.549

CC(=O)O/N=C/CN:

1: C1-C2-O4-N5 180°; C2-O4-N5-C6 179°; N5-C6-C7-N8 0°; C6-C7-N8-H15 -58° | 0.0
2: C1-C2-O4-N5 0°; C2-O4-N5-C6 -180°; N5-C6-C7-N8 0°; C6-C7-N8-H15 -58° | 1.4
3: C1-C2-O4-N5 -178°; C2-O4-N5-C6 -175°; N5-C6-C7-N8 -122°; C6-C7-N8-H15 -170° | 1.6
4: C1-C2-O4-N5 1°; C2-O4-N5-C6 -180°; N5-C6-C7-N8 -123°; C6-C7-N8-H15 73° | 2.0
5: C1-C2-O4-N5 0°; C2-O4-N5-C6 179°; N5-C6-C7-N8 -116°; C6-C7-N8-H15 -63° | 2.4

16
CC(=O)O/N=C/CN conformer 1, 0.0 kJ/mol
C -1.457 2.608 1.464
C -1.380 1.457 0.505
O -2.226 1.111 -0.262
O -0.159 0.850 0.652
N 0.001 -0.260 -0.214
C 1.157 -0.760 -0.036
C 1.573 -1.956 -0.843
N 0.608 -2.471 -1.792
H -0.645 3.306 1.272
H -1.350 2.246 2.484
H -2.413 3.104 1.342
H 1.849 -0.335 0.688
H 2.492 -1.696 -1.373
H 1.850 -2.750 -0.146
H -0.245 -2.717 -1.306
H 0.344 -1.737 -2.436

16
CC(=O)O/N=C/CN conformer 2, 1.4 kJ/mol
C 1.916 1.542 0.558
C 2.369 0.113 0.562
O 3.482 -0.258 0.798
O 1.442 -0.855 0.271
N 0.148 -0.348 0.007
C -0.637 -1.316 -0.247
C -2.081 -1.048 -0.559
N -2.510 0.335 -0.560
H 1.112 1.688 1.275
H 1.527 1.814 -0.420
H 2.772 2.156 0.813
H -0.273 -2.341 -0.236
H -2.299 -1.491 -1.533
H -2.685 -1.608 0.159
H -2.318 0.754 0.340
H -1.965 0.862 -1.230

16
CC(=O)O/N=C/CN conformer 3, 1.6 kJ/mol
C -0.948 0.476 3.289
C -0.928 0.942 1.863
O -1.533 1.863 1.407
O -0.089 0.123 1.151
N 0.023 0.508 -0.208
C 0.735 -0.352 -0.819
C 0.997 -0.155 -2.275
N 0.507 -1.324 -3.001
H -1.283 -0.558 3.336
H -1.616 1.112 3.857
H 0.056 0.520 3.705
H 1.128 -1.234 -0.320
H 0.560 0.798 -2.582
H 2.076 -0.096 -2.426
H 0.820 -1.300 -3.961
H -0.504 -1.321 -3.018

16
CC(=O)O/N=C/CN conformer 4, 2.0 kJ/mol
C 0.303 -1.875 2.053
C -0.237 -2.454 0.781
O -0.593 -3.587 0.633
O -0.337 -1.626 -0.310
N 0.118 -0.310 -0.070
C -0.012 0.381 -1.131
C 0.412 1.811 -1.111
N -0.724 2.647 -1.490
H -0.309 -1.038 2.380
H 1.310 -1.495 1.901
H 0.300 -2.664 2.796
H -0.441 -0.041 -2.035
H 0.846 2.034 -0.134
H 1.191 1.947 -1.863
H -1.403 2.676 -0.742
H -0.423 3.597 -1.658

CC(=O)O/N=C/CO:

1: C1-C2-O4-N5 -179°; C2-O4-N5-C6 -179°; N5-C6-C7-O8 0°; C6-C7-O8-H15 0°; hydrogen bond O8-H···N5 2.08 Å | 0.0
2: C1-C2-O4-N5 -1°; C2-O4-N5-C6 -180°; N5-C6-C7-O8 0°; C6-C7-O8-H15 -1°; hydrogen bond O8-H···N5 2.09 Å | 3.1
3: C1-C2-O4-N5 0°; C2-O4-N5-C6 180°; N5-C6-C7-O8 -120°; C6-C7-O8-H15 67° | 5.0
4: C1-C2-O4-N5 1°; C2-O4-N5-C6 -178°; N5-C6-C7-O8 -120°; C6-C7-O8-H15 -76° | 10.1

15
CC(=O)O/N=C/CO conformer 1, 0.0 kJ/mol
C -0.266 1.736 2.563
C -0.600 0.562 1.693
O -1.389 -0.300 1.924
O 0.160 0.638 0.548
N -0.112 -0.413 -0.345
C 0.631 -0.319 -1.371
C 0.478 -1.356 -2.435
O -0.499 -2.318 -2.144
H -0.771 1.622 3.515
H -0.596 2.652 2.077
H 0.809 1.803 2.709
H 1.359 0.478 -1.490
H 0.235 -0.849 -3.374
H 1.448 -1.842 -2.579
H -0.885 -2.095 -1.290

15
CC(=O)O/N=C/CO conformer 2, 3.1 kJ/mol
C 0.547 -0.960 2.121
C 1.706 -0.867 1.176
O 2.821 -1.228 1.406
O 1.480 -0.319 -0.066
N 0.149 0.078 -0.285
C 0.023 0.568 -1.450
C -1.325 1.049 -1.874
O -2.314 0.891 -0.890
H 0.910 -1.411 3.038
H 0.139 0.028 2.319
H -0.249 -1.561 1.690
H 0.864 0.642 -2.132
H -1.241 2.105 -2.146
H -1.612 0.507 -2.780
H -1.899 0.476 -0.128

15
CC(=O)O/N=C/CO conformer 3, 5.0 kJ/mol
C 1.371 -2.035 -0.693
C 2.152 -0.872 -0.163
O 3.344 -0.807 -0.100
O 1.449 0.219 0.293
N 0.051 0.081 0.193
C -0.514 1.129 0.645
C -2.006 1.198 0.618
O -2.451 2.300 -0.153
H 0.705 -2.425 0.071
H 0.752 -1.727 -1.531
H 2.083 -2.792 -1.002
H 0.064 1.972 1.014
H -2.385 1.368 1.624
H -2.404 0.250 0.252
H -2.212 2.141 -1.068

15
CC(=O)O/N=C/CO conformer 4, 10.1 kJ/mol
C -0.422 -1.657 1.986
C 0.048 -0.283 2.350
O 0.287 0.101 3.457
O 0.228 0.624 1.331
N -0.087 0.115 0.054
C 0.156 0.999 -0.827
C -0.118 0.673 -2.261
O 1.058 0.759 -3.047
H 0.269 -2.123 1.288
H -0.490 -2.233 2.901
H -1.389 -1.608 1.492
H 0.563 1.969 -0.551
H -0.471 -0.352 -2.328
H -0.898 1.333 -2.647
H 1.265 1.683 -3.198

CC(=O)O/N=C\Cc1ccccc1:

1: C1-C2-O4-N5 1°; C2-O4-N5-C6 -178°; N5-C6-C7-C8 -99°; C6-C7-C8-C9 -101° | 0.0
2: C1-C2-O4-N5 -2°; C2-O4-N5-C6 -178°; N5-C6-C7-C8 92°; C6-C7-C8-C9 -87° | 0.0
3: C1-C2-O4-N5 1°; C2-O4-N5-C6 -179°; N5-C6-C7-C8 118°; C6-C7-C8-C9 -74° | 1.0
4: C1-C2-O4-N5 179°; C2-O4-N5-C6 176°; N5-C6-C7-C8 -163°; C6-C7-C8-C9 80° | 4.5